# Enthalpies of isomers, calculated (isolated molecules, 298.15 K, machine-learned potential, ±0.9 kJ/mol)

## C10H14O2

| isomer | ΔH relative to the lowest isomer listed (kJ/mol) |
| --- | --- |
| O=C(O)/C=C\[C@@H]1C[C@@H]1C1CCC1 | 9 |
| O=C(O)/C=C\[C@@H]1C[C@H]1C1CCC1 | 3 |
| O=C(O)/C=C/[C@@H]1C[C@@H]1C1CCC1 | 2 |
| O=C(O)/C=C/[C@@H]1C[C@H]1C1CCC1 | 0 |

## C2H5NO

| isomer | ΔH relative to the lowest isomer listed (kJ/mol) |
| --- | --- |
| C/N=C\O | 15 |
| C/N=C/O | 0 |

## C14H25ClOS

| isomer | ΔH relative to the lowest isomer listed (kJ/mol) |
| --- | --- |
| C=CC[C@@H](CS)[C@@H]1CC[C@H](Cl)C[C@]1(O)C(C)C | 28 |
| C=CC[C@@H](CS)[C@H]1CC[C@@H](Cl)C[C@@]1(O)C(C)C | 13 |
| C=CC[C@@H](CS)[C@@H]1CC[C@H](Cl)C[C@@]1(O)C(C)C | 9 |
| C=CC[C@@H](CS)[C@@H]1CC[C@@H](Cl)C[C@@]1(O)C(C)C | 0 |